**Bonds broken and formed (calculated, gas phase, 298.15 K, bond dissociation enthalpies in kJ/mol, from a machine-learned potential, ±2 kJ/mol)**

C#Cc1ccc(C=C)s1 + CCl -> C#CC + C=Cc1ccc(Cl)s1: ΔH 16.2 kJ/mol
  broken: C-C in C#Cc1ccc(C=C)s1 604.0, C-Cl in CCl 349.7
  formed: C-C in C#CC 528.0, C-Cl in C=Cc1ccc(Cl)s1 409.5

C#Cc1ccc(CC)s1 + ClCl -> Cl + C#Cc1ccc(CCCl)s1: ΔH -118.4 kJ/mol
  broken: H-C in C#Cc1ccc(CC)s1 425.6, Cl-Cl in ClCl 242.0
  formed: H-Cl in Cl 431.1, C-Cl in C#Cc1ccc(CCCl)s1 354.9

C#Cc1ccc(N(C)C)s1 + CCl -> C + C#Cc1cc(Cl)c(N(C)C)s1: ΔH -9.7 kJ/mol
  broken: H-C in C#Cc1ccc(N(C)C)s1 484.6, C-Cl in CCl 349.7
  formed: H-C in C 438.0, C-Cl in C#Cc1cc(Cl)c(N(C)C)s1 406.0

C#Cc1ccc(NC(C)=O)s1 + Cl -> CC(=O)Nc1ccc(Cl)s1 + C#C: ΔH 69.5 kJ/mol
  broken: C-C in C#Cc1ccc(NC(C)=O)s1 605.7, Cl-H in Cl 431.1
  formed: C-Cl in CC(=O)Nc1ccc(Cl)s1 410.1, C-H in C#C 557.2